Conformers, calculated (isolated molecules, atoms numbered as in the SMILES, hydrogens last, ±0.004 eV)

CCN(C)C(=O)CC1CC1:

conformer	shape	relative energy (eV)
1	C1-C2-N3-C4 86°; C2-N3-C5-O6 -3°; N3-C5-C7-C8 -82°; C5-C7-C8-C9 -143°	0.000
2	C1-C2-N3-C4 -79°; C2-N3-C5-O6 6°; N3-C5-C7-C8 178°; C5-C7-C8-C9 -160°	0.009
3	C1-C2-N3-C4 -80°; C2-N3-C5-O6 6°; N3-C5-C7-C8 -175°; C5-C7-C8-C9 89°	0.010
4	C1-C2-N3-C4 77°; C2-N3-C5-O6 173°; N3-C5-C7-C8 174°; C5-C7-C8-C9 -160°	0.011
5	C1-C2-N3-C4 80°; C2-N3-C5-O6 174°; N3-C5-C7-C8 -82°; C5-C7-C8-C9 -143°	0.012

CCN(C)C(=O)CC=O:

conformer	shape	relative energy (eV)
1	C1-C2-N3-C4 89°; C2-N3-C5-O6 3°; N3-C5-C7-C8 -85°; C5-C7-C8-O9 118°	0.000
2	C1-C2-N3-C4 -84°; C2-N3-C5-O6 -178°; N3-C5-C7-C8 84°; C5-C7-C8-O9 -119°	0.003
3	C1-C2-N3-C4 -79°; C2-N3-C5-O6 7°; N3-C5-C7-C8 -78°; C5-C7-C8-O9 117°	0.005
4	C1-C2-N3-C4 -88°; C2-N3-C5-O6 0°; N3-C5-C7-C8 -171°; C5-C7-C8-O9 134°	0.035
5	C1-C2-N3-C4 -77°; C2-N3-C5-O6 -173°; N3-C5-C7-C8 -177°; C5-C7-C8-O9 -134°	0.037

CCN(C)C(=O)CCC#N:

conformer	shape	relative energy (eV)
1	C1-C2-N3-C4 -87°; C2-N3-C5-O6 1°; N3-C5-C7-C8 -176°; C5-C7-C8-C9 -180°	0.000
2	C1-C2-N3-C4 -77°; C2-N3-C5-O6 -171°; N3-C5-C7-C8 -179°; C5-C7-C8-C9 180°	0.002
3	C1-C2-N3-C4 -88°; C2-N3-C5-O6 -179°; N3-C5-C7-C8 -146°; C5-C7-C8-C9 73°	0.039
4	C1-C2-N3-C4 86°; C2-N3-C5-O6 -2°; N3-C5-C7-C8 -105°; C5-C7-C8-C9 67°	0.042
5	C1-C2-N3-C4 -80°; C2-N3-C5-O6 7°; N3-C5-C7-C8 172°; C5-C7-C8-C9 -73°	0.043

CCN(C)C(=O)CCCO:

conformer	shape	relative energy (eV)
1	C1-C2-N3-C4 -65°; C2-N3-C5-O6 -168°; N3-C5-C7-C8 -90°; C5-C7-C8-C9 -46°; C7-C8-C9-O10 -51°; hydrogen bond O10-H···O6 2.03 Å	0.000
2	C1-C2-N3-C4 -82°; C2-N3-C5-O6 4°; N3-C5-C7-C8 179°; C5-C7-C8-C9 83°; C7-C8-C9-O10 -52°; hydrogen bond O10-H···O6 1.94 Å	0.006
3	C1-C2-N3-C4 -80°; C2-N3-C5-O6 4°; N3-C5-C7-C8 85°; C5-C7-C8-C9 64°; C7-C8-C9-O10 -70°; hydrogen bond O10-H···O6 1.98 Å	0.006
4	C1-C2-N3-C4 -77°; C2-N3-C5-O6 -173°; N3-C5-C7-C8 -178°; C5-C7-C8-C9 -84°; C7-C8-C9-O10 53°; hydrogen bond O10-H···O6 1.92 Å	0.010
5	C1-C2-N3-C4 -86°; C2-N3-C5-O6 177°; N3-C5-C7-C8 93°; C5-C7-C8-C9 63°; C7-C8-C9-O10 -73°; hydrogen bond O10-H···O6 1.95 Å	0.016

CCN(C)C(=O)CCO:

conformer	shape	relative energy (eV)
1	C1-C2-N3-C4 81°; C2-N3-C5-O6 -5°; N3-C5-C7-C8 177°; C5-C7-C8-O9 62°; C7-C8-O9-H22 -65°; hydrogen bond O9-H···O6 2.06 Å	0.000
2	C1-C2-N3-C4 93°; C2-N3-C5-O6 0°; N3-C5-C7-C8 179°; C5-C7-C8-O9 -61°; C7-C8-O9-H22 65°; hydrogen bond O9-H···O6 2.06 Å	0.001
3	C1-C2-N3-C4 76°; C2-N3-C5-O6 171°; N3-C5-C7-C8 -179°; C5-C7-C8-O9 -62°; C7-C8-O9-H22 65°; hydrogen bond O9-H···O6 2.07 Å	0.002
4	C1-C2-N3-C4 -81°; C2-N3-C5-O6 -179°; N3-C5-C7-C8 -177°; C5-C7-C8-O9 61°; C7-C8-O9-H22 -65°; hydrogen bond O9-H···O6 2.07 Å	0.015
5	C1-C2-N3-C4 80°; C2-N3-C5-O6 -6°; N3-C5-C7-C8 180°; C5-C7-C8-O9 180°; C7-C8-O9-H22 180°	0.151

CCN(C)C(=O)CCc1ccccc1:

conformer	shape	relative energy (eV)
1	C1-C2-N3-C4 -87°; C2-N3-C5-O6 -179°; N3-C5-C7-C8 -129°; C5-C7-C8-C9 70°; C7-C8-C9-C10 -85°	0.000
2	C1-C2-N3-C4 92°; C2-N3-C5-O6 -172°; N3-C5-C7-C8 -110°; C5-C7-C8-C9 66°; C7-C8-C9-C10 -85°	0.004
3	C1-C2-N3-C4 -99°; C2-N3-C5-O6 -3°; N3-C5-C7-C8 -102°; C5-C7-C8-C9 64°; C7-C8-C9-C10 -88°	0.019
4	C1-C2-N3-C4 80°; C2-N3-C5-O6 -6°; N3-C5-C7-C8 179°; C5-C7-C8-C9 180°; C7-C8-C9-C10 89°	0.053
5	C1-C2-N3-C4 -77°; C2-N3-C5-O6 -171°; N3-C5-C7-C8 -179°; C5-C7-C8-C9 180°; C7-C8-C9-C10 88°	0.056